**Tautomers, calculated (gas phase, 298.15 K, ±0.016 to 0.04 eV)**

tautomer A: tautomer B | ΔH (A to B) (eV) | ΔG (A to B) (eV)
- NC1CC(=O)N(C=O)C1: NC1C=C(O)N(C=O)C1 | 0.830 | 0.828
- O=C(Nc1nnon1)c1cc(O)cc([N+](=O)[O-])c1C(F)(F)F: O=[N+]([O-])c1cc(O)cc(C(O)=Nc2nnon2)c1C(F)(F)F | 0.201 | 0.226
- O=C(Nc1nnon1)c1cc(O)cc([N+](=O)[O-])c1C(F)(F)F: O=C1C=C([N+](=O)[O-])C(C(F)(F)F)=C(C(=O)Nc2nnon2)C1 | 0.843 | 0.834
- O=C(Nc1nnon1)c1cc(O)cc([N+](=O)[O-])c1C(F)(F)F: O=C(N=c1nno[nH]1)c1cc(O)cc([N+](=O)[O-])c1C(F)(F)F | 0.791 | 0.805
- O=C(Nc1nnon1)c1cc(O)cc([N+](=O)[O-])c1C(F)(F)F: O=C1C=C([N+](=O)[O-])C(C(F)(F)F)=C(C(O)=Nc2nnon2)C1 | 1.087 | 1.091
- CCOC(=O)C(O)c1ccccc1: CCOC(O)=C(O)c1ccccc1 | 1.064 | 1.045
- CCOC(=O)C(O)c1ccccc1: CCOC(O)C(=O)c1ccccc1 | 0.518 | 0.510
- CC(=O)C1CCC(CO)CC1: CC(O)=C1CCC(CO)CC1 | 0.496 | 0.504
- CC(=O)C1CCC(CO)CC1: C=C(O)C1CCC(CO)CC1 | 0.492 | 0.519
- CC(=O)OCOC(=O)CC#N: C=C(O)OCOC(O)=CC#N | 1.872 | 1.908
- CC(=O)OCOC(=O)CC#N: C=C(O)OCOC(=O)CC#N | 1.104 | 1.138
- CC(=O)OCOC(=O)CC#N: CC(=O)OCOC(O)=CC#N | 0.660 | 0.713
- CC(=O)OCCC(CC=O)C(F)(F)F: C=C(O)OCCC(C=CO)C(F)(F)F | 1.388 | 1.455
- CC(=O)OCCC(CC=O)C(F)(F)F: C=C(O)OCCC(CC=O)C(F)(F)F | 1.066 | 1.132
- CC(=O)OCCC(CC=O)C(F)(F)F: CC(=O)OCCC(C=CO)C(F)(F)F | 0.324 | 0.319
- CC(CCF)C(N)=O: CC(CCF)=C(N)O | 0.975 | 0.987
- CC(CCF)C(N)=O: CC(CCF)C(=N)O | 0.572 | 0.578
- NC(=O)c1cc(N)cc(Br)c1: N=C(O)c1cc(N)cc(Br)c1 | 0.509 | 0.523
- CC(=O)C1=CC(c2ccccc2)C1: CC(=O)C1C=C(c2ccccc2)C1 | -0.088 | -0.085
- CC(=O)C1=CC(c2ccccc2)C1: C=C(O)C1C=C(c2ccccc2)C1 | 0.385 | 0.426
- CC(=O)C1=CC(c2ccccc2)C1: CC(O)=C1C=C(c2ccccc2)C1 | 0.255 | 0.271
- CC(=O)C1=CC(c2ccccc2)C1: C=C(O)C1=CC(c2ccccc2)C1 | 0.430 | 0.467
- COCOC(=O)CBr: COCOC(O)=CBr | 0.940 | 0.954
- CSc1cccc(O)c1: CSC1=CC=CC(=O)C1 | 0.734 | 0.693
- C#Cc1cc(S)cc(C(C)C)c1: C#CC1=CC(=C(C)C)CC(=S)C1 | 1.211 | 1.186
- C#Cc1cc(S)cc(C(C)C)c1: C#CC1=CC(=C(C)C)CC(S)=C1 | 1.111 | 1.079
- C#Cc1cc(S)cc(C(C)C)c1: C#CC1=CC(=S)CC(C(C)C)=C1 | 1.010 | 1.013
- C#Cc1cc(S)cc(C(C)C)c1: C#CC1=CC(=S)CC(=C(C)C)C1 | 1.194 | 1.179